# Computed molecules in contact (gas phase, best geometry found, against the relaxed molecules far apart, ±0.004 eV)

pair	interaction energy (eV)	closest contact
urea, NC(N)=O with butane, CCCC	-0.103	H···H 2.40 Å
C[P@@H]Br with methylamine, CN	-0.234	H···H 2.71 Å